**Bond dissociation enthalpy by substituent, calculated (isolated molecules, 298.15 K, machine-learned potential, ±0.5 kcal/mol)**

substituent: molecule, product, bond dissociation enthalpy (kcal/mol)
hydroxymethyl: C=CC(CO)OC(=O)CC#CC, C=CC(CO)OC(=O)[CH]C#CC + [H], 84.0
bromo: C=CC(Br)OC(=O)CC#CC, C=CC(Br)OC(=O)[CH]C#CC + [H], 84.2
fluoro: C=CC(F)OC(=O)CC#CC, C=CC(F)OC(=O)[CH]C#CC + [H], 84.3
acetamido: C=CC(NC(C)=O)OC(=O)CC#CC, C=CC(NC(C)=O)OC(=O)[CH]C#CC + [H], 84.5
H: C=CCOC(=O)CC#CC, C=CCOC(=O)[CH]C#CC + [H], 84.5
formyl: C=CC(C=O)OC(=O)CC#CC, C=CC(C=O)OC(=O)[CH]C#CC + [H], 84.6

dimethylphosphino: CP(C)CO, CP(C)C[O] + [H], 96.9
dihydroxyboryl: OCB(O)O, [O]CB(O)O + [H], 102.9
methylthio: CSCO, CSC[O] + [H], 104.6
amino: NCO, NC[O] + [H], 104.7
4-(trifluoromethyl)phenyl: OCc1ccc(C(F)(F)F)cc1, [O]Cc1ccc(C(F)(F)F)cc1 + [H], 104.8
methyl: CCO, CC[O] + [H], 104.8
hydroxy: OCO, [O]CO + [H], 105.0
methoxy: COCO, COC[O] + [H], 105.0
4-methylphenyl: Cc1ccc(CO)cc1, Cc1ccc(C[O])cc1 + [H], 105.2
hydroxymethyl: OCCO, [O]CCO + [H], 105.5
mercapto: OCS, [O]CS + [H], 105.6
vinyl: C=CCO, C=CC[O] + [H], 105.6
propynyl: CC#CCO, CC#CC[O] + [H], 106.0
2-furyl: OCc1ccco1, [O]Cc1ccco1 + [H], 106.1
cyanomethyl: N#CCCO, N#CCC[O] + [H], 106.4
methoxymethyl: COCCO, COCC[O] + [H], 106.9
fluoromethyl: OCCF, [O]CCF + [H], 107.2
acetyl: CC(=O)CO, CC(=O)C[O] + [H], 107.8
nitro: O=[N+]([O-])CO, [O]C[N+](=O)[O-] + [H], 108.4
carboxy: O=C(O)CO, [O]CC(=O)O + [H], 109.1

carbamoyl: CCCOC(=O)NCC(N)=O, CCCO[C]=O + [NH]CC(N)=O, 100.3
H: CCCOC(=O)NC, CCCO[C]=O + C[NH], 101.0
methoxycarbonyl: CCCOC(=O)NCC(=O)OC, CCCO[C]=O + COC(=O)C[NH], 101.0
cyano: CCCOC(=O)NCC#N, CCCO[C]=O + N#CC[NH], 101.2
methyl: CCCOC(=O)NCC, CCCO[C]=O + CC[NH], 101.2
ethyl: CCCNC(=O)OCCC, CCC[NH] + CCCO[C]=O, 101.2
hydroxymethyl: CCCOC(=O)NCCO, CCCO[C]=O + [NH]CCO, 101.3
chloro: CCCOC(=O)NCCl, CCCO[C]=O + [NH]CCl, 101.3
nitro: CCCOC(=O)NC[N+](=O)[O-], CCCO[C]=O + [NH]C[N+](=O)[O-], 101.3
cyclopropyl: CCCOC(=O)NCC1CC1, CCCO[C]=O + [NH]CC1CC1, 101.4
tert-butyl: CCCOC(=O)NCC(C)(C)C, CCCO[C]=O + CC(C)(C)C[NH], 101.4
methylthio: CCCOC(=O)NCSC, CCCO[C]=O + CSC[NH], 101.5
phenyl: CCCOC(=O)NCc1ccccc1, CCCO[C]=O + [NH]Cc1ccccc1, 101.7
amino: CCCOC(=O)NCN, CCCO[C]=O + [NH]CN, 101.7
formyl: CCCOC(=O)NCC=O, CCCO[C]=O + [NH]CC=O, 101.7
trifluoromethyl: CCCOC(=O)NCC(F)(F)F, CCCO[C]=O + [NH]CC(F)(F)F, 102.1
dimethylamino: CCCOC(=O)NCN(C)C, CCCO[C]=O + CN(C)C[NH], 102.1
methylsulfonyl: CCCOC(=O)NCS(C)(=O)=O, CCCO[C]=O + CS(=O)(=O)C[NH], 102.6
acetamido: CCCOC(=O)NCNC(C)=O, CCCO[C]=O + CC(=O)NC[NH], 103.8
acetoxy: CCCOC(=O)NCOC(C)=O, CCCO[C]=O + CC(=O)OC[NH], 103.8